Enthalpies of homolysis, calculated (gas phase, 298.15 K, some bonds left out, machine-learned potential, ±2 kJ/mol)

**C#CN1CC(S)CC1=O**

bond: radicals formed | enthalpy of homolysis (kJ/mol)
C-H: [C]#CN1CC(S)CC1=O + hydrogen atom, [H] | 517.3
C-N: [C]#C + O=C1CC(S)C[N]1 | 516.6
C-H: C#CN1CC(S)[CH]C1=O + hydrogen atom, [H] | 393.3
C-H: C#CN1[CH]C(S)CC1=O + hydrogen atom, [H] | 389.4
C-H: C#CN1C[C](S)CC1=O + hydrogen atom, [H] | 387.1
S-H: C#CN1CC([S])CC1=O + hydrogen atom, [H] | 367.6
C-S: C#CN1C[CH]CC1=O + sulfanyl radical, [SH] | 300.5

**N#CC1CC(S)CCC1Cl**

C-C: [C]#N + SC1C[CH]C(Cl)CC1 | 489.6
C-H: N#CC1[CH]C(S)CCC1Cl + hydrogen atom, [H] | 422.4
C-H: N#CC1CC(S)[CH]CC1Cl + hydrogen atom, [H] | 417.9
C-H: N#CC1CC(S)C[CH]C1Cl + hydrogen atom, [H] | 413.2
C-H: N#CC1CC(S)CC[C]1Cl + hydrogen atom, [H] | 408.3
C-H: N#CC1C[C](S)CCC1Cl + hydrogen atom, [H] | 392.1
C-H: N#C[C]1CC(S)CCC1Cl + hydrogen atom, [H] | 380.8
S-H: N#CC1CC([S])CCC1Cl + hydrogen atom, [H] | 368.2
C-Cl: N#CC1[CH]CCC(S)C1 + chlorine atom, [Cl] | 356.9
C-S: N#CC1C[CH]CCC1Cl + sulfanyl radical, [SH] | 312.3

**OB(O)c1nsnc1C=Cc1nccc2cnc3sncc3c12**

B-O: hydroxyl radical, [OH] + O[B]c1nsnc1C=Cc1nccc2cnc3sncc3c12 | 628.3
C-C: OB(O)c1[c]nsn1 + [CH]=Cc1nccc2cnc3sncc3c12 | 502.8
C-B: O[B]O + [c]1nsnc1C=Cc1nccc2cnc3sncc3c12 | 499.7
O-H: [O]B(O)c1nsnc1C=Cc1nccc2cnc3sncc3c12 + hydrogen atom, [H] | 485.7
C-H: OB(O)c1nsnc1C=Cc1nc[c]c2cnc3sncc3c12 + hydrogen atom, [H] | 477.1
C-C: [CH]=Cc1nsnc1B(O)O + [c]1nccc2cnc3sncc3c12 | 462.1
C-H: OB(O)c1nsnc1C=Cc1nccc2cnc3sn[c]c3c12 + hydrogen atom, [H] | 455.2
C-H: OB(O)c1nsnc1C=Cc1n[c]cc2cnc3sncc3c12 + hydrogen atom, [H] | 454.7
C-H: OB(O)c1nsnc1[C]=Cc1nccc2cnc3sncc3c12 + hydrogen atom, [H] | 449.2
C-H: OB(O)c1nsnc1C=Cc1nccc2[c]nc3sncc3c12 + hydrogen atom, [H] | 449.2
C-H: OB(O)c1nsnc1C=[C]c1nccc2cnc3sncc3c12 + hydrogen atom, [H] | 427.0

**Cc1csc(C#N)n1**

C-C: Cc1cs[c]n1 + [C]#N | 535.4
C-H: Cc1[c]sc(C#N)n1 + hydrogen atom, [H] | 496.6
C-C: methyl radical, [CH3] + N#Cc1n[c]cs1 | 452.8
C-H: [CH2]c1csc(C#N)n1 + hydrogen atom, [H] | 384.0

**C=CCNC(=O)C(N)C(N)=O**

N-H: C=CCNC(=O)C(N)C([NH])=O + hydrogen atom, [H] | 477.9
C-H: [CH]=CCNC(=O)C(N)C(N)=O + hydrogen atom, [H] | 467.2
N-H: C=CC[N]C(=O)C(N)C(N)=O + hydrogen atom, [H] | 467.0
C-H: C=[C]CNC(=O)C(N)C(N)=O + hydrogen atom, [H] | 456.9
C-N: C=CCNC(=O)C(N)[C]=O + amino radical, [NH2] | 446.3
C-N: C=CC[NH] + NC(=O)C(N)[C]=O | 440.6
N-H: C=CCNC(=O)C([NH])C(N)=O + hydrogen atom, [H] | 424.3
C-C: vinyl radical, [CH]=C + [CH2]NC(=O)C(N)C(N)=O | 391.0
C-N: C=CCNC(=O)[CH]C(N)=O + amino radical, [NH2] | 353.3
C-N: allyl radical, [CH2]C=C + [NH]C(=O)C(N)C(N)=O | 350.7
C-C: C=CCNC(=O)[CH]N + N[C]=O | 337.9
C-H: C=CCNC(=O)[C](N)C(N)=O + hydrogen atom, [H] | 336.2
C-H: C=C[CH]NC(=O)C(N)C(N)=O + hydrogen atom, [H] | 332.2
C-C: C=CCN[C]=O + N[CH]C(N)=O | 320.6

**C#CC=CNC(C=C)S(C)(=O)=O**

C-C: [C]#C + [CH]=CNC(C=C)S(C)(=O)=O | 596.5
C-H: [C]#CC=CNC(C=C)S(C)(=O)=O + hydrogen atom, [H] | 496.5
C-H: [CH]=CC(NC=CC#C)S(C)(=O)=O + hydrogen atom, [H] | 469.1
C-H: C#CC=CNC([C]=C)S(C)(=O)=O + hydrogen atom, [H] | 465.2
C-H: C#CC=[C]NC(C=C)S(C)(=O)=O + hydrogen atom, [H] | 456.9
C-H: C#C[C]=CNC(C=C)S(C)(=O)=O + hydrogen atom, [H] | 439.8
C-H: C#CC=CNC(C=C)S([CH2])(=O)=O + hydrogen atom, [H] | 438.3
C-N: [CH]=CC#C + C=CC([NH])S(C)(=O)=O | 438.0
C-C: C#CC=CN[CH]S(C)(=O)=O + vinyl radical, [CH]=C | 373.0
N-H: C#CC=C[N]C(C=C)S(C)(=O)=O + hydrogen atom, [H] | 351.8
C-H: C#CC=CN[C](C=C)S(C)(=O)=O + hydrogen atom, [H] | 334.0
C-N: C#CC=C[NH] + C=C[CH]S(C)(=O)=O | 238.1
C-S: C#CC=CN[CH]C=C + C[S](=O)=O | 204.1

**NC(=O)COC(=O)CC(F)(F)F**

C-F: NC(=O)COC(=O)C[C](F)F + fluorine atom, [F] | 528.4
N-H: [NH]C(=O)COC(=O)CC(F)(F)F + hydrogen atom, [H] | 480.4
C-H: NC(=O)COC(=O)[CH]C(F)(F)F + hydrogen atom, [H] | 423.5
C-N: amino radical, [NH2] + O=[C]COC(=O)CC(F)(F)F | 421.7
C-O: NC(=O)C[O] + O=[C]CC(F)(F)F | 411.4
C-H: NC(=O)[CH]OC(=O)CC(F)(F)F + hydrogen atom, [H] | 393.5
C-C: [CH2]C(=O)OCC(N)=O + F[C](F)F | 391.9
C-C: NC(=O)CO[C]=O + [CH2]C(F)(F)F | 390.2
C-O: [CH2]C(N)=O + [O]C(=O)CC(F)(F)F | 364.3
C-C: N[C]=O + [CH2]OC(=O)CC(F)(F)F | 361.9

**2-methylthiopyridine, CSc1ccccn1**

C-H: CSc1cc[c]cn1 + hydrogen atom, [H] | 477.3
C-H: CSc1[c]cccn1 + hydrogen atom, [H] | 474.9
C-H: CSc1c[c]ccn1 + hydrogen atom, [H] | 468.8
C-H: CSc1ccc[c]n1 + hydrogen atom, [H] | 450.3
C-H: [CH2]Sc1ccccn1 + hydrogen atom, [H] | 395.9
C-S: C[S] + [c]1ccccn1 | 353.0
C-S: methyl radical, [CH3] + [S]c1ccccn1 | 309.5